**Reaction thermochemistry (computed, gas phase, 298.15 K, ±3 kJ/mol)**

reaction: type | ΔH (kJ/mol)
C#CC=CC(=O)OCCC(C)=O + 1,3-butadiene, C=CC=C = C#CC1CC=CCC1C(=O)OCCC(C)=O: Diels-Alder reaction with 1,3-butadiene | -156.0
C#CC=CC(=O)OCCC(C)=O + methanol, CO = C#CC=CC(=O)OCCC(C)(O)OC: addition of methanol to the carbonyl group | -29.3
C#CC=CC(=O)OCCC(C)=O + water, O = C#CC=CC(=O)O + CC(=O)CCO: hydrolysis of the C(=O)-O bond | 9.9
C#CC=CC(=O)OCCC(C)=O + hydrogen, [H][H] = C=CC=CC(=O)OCCC(C)=O: hydrogenation of the C#C bond to C=C | -180.4